## Isomers, computed (isolated molecules, 298.15 K)

### C14H22N2O (±0.7 kcal/mol)

isomer: relative enthalpy (kcal/mol)
CC(C)(C)CNC(=O)NCCc1ccccc1: 0.0
CC(=O)Nc1ccc(C(C)(C)C)c(C(C)C)n1: 2.4
CN(Cc1ccc(N)cc1)C(=O)CC(C)(C)C: 10.6
CN(C)c1cccc(NC(=O)CC(C)(C)C)c1: 15.7
CN(C)CC(=O)Nc1cccc(C(C)(C)C)c1: 16.6
OCCC1(Cc2ccncn2)CCCCCC1: 26.3
c1nc2c(n1CCC1CCCCC1)CCOC2: 27.5
COC[C@@](C)(CCN)[C@H]1CCc2cnccc21: 38.8
CN(C)[C@@H]1C[C@@H](OCc2ccccc2)CCN1: 44.6
C[C@@H](C[C@H]1CCC[C@@H]2CN[C@@H]21)c1c[nH]c(O)c1: 48.8
CC(C)(C)[C@@H]1CCNc2ccc(NO)cc2C1: 55.7
c1onnc1CCC[C@@]12CCCCC[C@@H]1CC2: 77.5

### C10H9F3O2 (±0.2 kcal/mol)

CO[C@@H]1O[C@H]1c1ccc(C(F)(F)F)cc1: 0.0
CO[C@@H]1O[C@@H]1c1ccc(C(F)(F)F)cc1: 0.8

### C7H8F3NO3 (±0.2 kcal/mol)

O=C1CC[C@@H](C(F)(F)F)C[C@@H]1[N+](=O)[O-]: 0.0
O=C1CC[C@@H](C(F)(F)F)C[C@H]1[N+](=O)[O-]: 0.4